# Electron affinities of radicals, calculated (gas phase, 298.15 K, ±0.6 kcal/mol)

{"radical": "CC(=O)C([NH])C(=O)OCC1CC1", "anion": "CC(=O)C([NH-])C(=O)OCC1CC1", "electron_affinity_kcal_per_mol": 37.0}
{"radical": "CC(=O)[C](N)C(=O)OCC1CC1", "anion": "CC(=O)[C-](N)C(=O)OCC1CC1", "electron_affinity_kcal_per_mol": 40.9}
{"radical": "CC(=O)C([NH])C(=O)OCC(F)(F)F", "anion": "CC(=O)C([NH-])C(=O)OCC(F)(F)F", "electron_affinity_kcal_per_mol": 43.3}
{"radical": "CC(=O)[C](N)C(=O)OCC(F)(F)F", "anion": "CC(=O)[C-](N)C(=O)OCC(F)(F)F", "electron_affinity_kcal_per_mol": 49.5}
{"radical": "[CH2]C(=O)C(N)C(=O)OCC1CC1", "anion": "[CH2-]C(=O)C(N)C(=O)OCC1CC1", "electron_affinity_kcal_per_mol": 52.7}
{"radical": "[CH2]C(=O)C(N)C(=O)OCC(F)(F)F", "anion": "[CH2-]C(=O)C(N)C(=O)OCC(F)(F)F", "electron_affinity_kcal_per_mol": 58.2}